**Conformers (calculated, isolated molecules, atoms numbered as in the SMILES, hydrogens last, ±0.1 kcal/mol)**

**N#CC[C@@H]1C[C@@H]1[C@@H]1CO1**

conformer: shape, energy above the lowest (kcal/mol)
1: C2-C3-C4-C5 149°; C5-C6-C7-C8 54°, 0.00
2: C2-C3-C4-C5 -86°; C5-C6-C7-C8 51°, 0.70
3: C2-C3-C4-C5 145°; C5-C6-C7-C8 178°, 2.55
4: C2-C3-C4-C5 -86°; C5-C6-C7-C8 173°, 3.27

**N#CC[C@@H]1C[C@H]1[C@@H]1CO1**

1: C2-C3-C4-C5 152°; C5-C6-C7-C8 117°, 0.00
2: C2-C3-C4-C5 37°; C5-C6-C7-C8 117°, 0.15
3: C2-C3-C4-C5 -82°; C5-C6-C7-C8 -123°, 1.38
4: C2-C3-C4-C5 152°; C5-C6-C7-C8 12°, 2.04
5: C2-C3-C4-C5 37°; C5-C6-C7-C8 13°, 2.10

**COCC[C@@H](F)CC(=O)O**

1: C1-O2-C3-C4 -177°; O2-C3-C4-C5 64°; C3-C4-C5-F6 62°; C4-C5-C7-C8 -177°; C5-C7-C8-O9 132°, 0.00
2: C1-O2-C3-C4 179°; O2-C3-C4-C5 179°; C3-C4-C5-F6 63°; C4-C5-C7-C8 74°; C5-C7-C8-O9 12°, 0.32
3: C1-O2-C3-C4 -179°; O2-C3-C4-C5 -51°; C3-C4-C5-F6 -176°; C4-C5-C7-C8 -58°; C5-C7-C8-O9 65°, 0.36
4: C1-O2-C3-C4 179°; O2-C3-C4-C5 67°; C3-C4-C5-F6 163°; C4-C5-C7-C8 -179°; C5-C7-C8-O9 134°, 0.65
5: C1-O2-C3-C4 -179°; O2-C3-C4-C5 -54°; C3-C4-C5-F6 179°; C4-C5-C7-C8 177°; C5-C7-C8-O9 -37°, 0.70